Bond lengths and angles, calculated (isolated molecules, atoms numbered as in the SMILES, hydrogens last)

C#CN(N)[C@H]1SCO[C@H](C(=O)OC)[C@H]1F

{"bond": "C1#C2", "length_angstrom": 1.206}
{"bond": "C2-N3", "length_angstrom": 1.353}
{"bond": "N3-N4", "length_angstrom": 1.425}
{"bond": "N3-C5", "length_angstrom": 1.450}
{"bond": "C5-S6", "length_angstrom": 1.826}
{"bond": "S6-C7", "length_angstrom": 1.818}
{"bond": "C7-O8", "length_angstrom": 1.403}
{"bond": "O8-C9", "length_angstrom": 1.417}
{"bond": "C9-C10", "length_angstrom": 1.519}
{"bond": "C10=O11", "length_angstrom": 1.201}
{"bond": "C10-O12", "length_angstrom": 1.336}
{"bond": "O12-C13", "length_angstrom": 1.434}
{"bond": "C9-C14", "length_angstrom": 1.523}
{"bond": "C14-F15", "length_angstrom": 1.385}
{"bond": "C14-C5", "length_angstrom": 1.525}
{"bond": "C1-H16", "length_angstrom": 1.061}
{"bond": "N4-H17", "length_angstrom": 1.017}
{"bond": "N4-H18", "length_angstrom": 1.012}
{"bond": "C5-H19", "length_angstrom": 1.089}
{"bond": "C7-H20", "length_angstrom": 1.086}
{"bond": "C7-H21", "length_angstrom": 1.089}
{"bond": "C9-H22", "length_angstrom": 1.089}
{"bond": "C13-H23", "length_angstrom": 1.086}
{"bond": "C13-H24", "length_angstrom": 1.083}
{"bond": "C13-H25", "length_angstrom": 1.087}
{"bond": "C14-H26", "length_angstrom": 1.090}

{"angle": "C1-C2-N3", "value_degrees": 178.3}
{"angle": "C2-N3-N4", "value_degrees": 114.9}
{"angle": "C2-N3-C5", "value_degrees": 115.1}
{"angle": "N4-N3-C5", "value_degrees": 114.3}
{"angle": "N3-C5-S6", "value_degrees": 116.1}
{"angle": "N3-C5-C14", "value_degrees": 113.7}
{"angle": "S6-C5-C14", "value_degrees": 109.1}
{"angle": "C5-S6-C7", "value_degrees": 99.2}
{"angle": "S6-C7-O8", "value_degrees": 113.3}
{"angle": "C7-O8-C9", "value_degrees": 111.6}
{"angle": "O8-C9-C10", "value_degrees": 105.9}
{"angle": "O8-C9-C14", "value_degrees": 110.1}
{"angle": "C10-C9-C14", "value_degrees": 108.3}
{"angle": "C9-C10-O11", "value_degrees": 123.9}

C#CN(N)c1[nH]c(N)c(OC)c1C=O

{"bond": "C1#C2", "length_angstrom": 1.207}
{"bond": "C2-N3", "length_angstrom": 1.345}
{"bond": "N3-N4", "length_angstrom": 1.419}
{"bond": "N3-C5", "length_angstrom": 1.388}
{"bond": "C5:N6", "length_angstrom": 1.353}
{"bond": "N6:C7", "length_angstrom": 1.388}
{"bond": "C7-N8", "length_angstrom": 1.403}
{"bond": "C7:C9", "length_angstrom": 1.362}
{"bond": "C9-O10", "length_angstrom": 1.365}
{"bond": "O10-C11", "length_angstrom": 1.425}
{"bond": "C9:C12", "length_angstrom": 1.445}
{"bond": "C12-C13", "length_angstrom": 1.440}
{"bond": "C13=O14", "length_angstrom": 1.225}
{"bond": "C12:C5", "length_angstrom": 1.395}
{"bond": "C1-H15", "length_angstrom": 1.061}
{"bond": "N4-H16", "length_angstrom": 1.016}
{"bond": "N4-H17", "length_angstrom": 1.019}
{"bond": "N6-H18", "length_angstrom": 1.007}
{"bond": "N8-H19", "length_angstrom": 1.009}
{"bond": "N8-H20", "length_angstrom": 1.012}
{"bond": "C11-H21", "length_angstrom": 1.092}
{"bond": "C11-H22", "length_angstrom": 1.091}
{"bond": "C11-H23", "length_angstrom": 1.086}
{"bond": "C13-H24", "length_angstrom": 1.101}

{"angle": "C1-C2-N3", "value_degrees": 176.5}
{"angle": "C2-N3-N4", "value_degrees": 115.8}
{"angle": "C2-N3-C5", "value_degrees": 118.0}
{"angle": "N4-N3-C5", "value_degrees": 120.1}
{"angle": "N3-C5-N6", "value_degrees": 120.7}
{"angle": "N3-C5-C12", "value_degrees": 130.8}
{"angle": "N6-C5-C12", "value_degrees": 108.5}
{"angle": "C5-N6-C7", "value_degrees": 110.6}
{"angle": "N6-C7-N8", "value_degrees": 119.6}
{"angle": "N6-C7-C9", "value_degrees": 106.8}
{"angle": "N8-C7-C9", "value_degrees": 133.5}
{"angle": "C7-C9-O10", "value_degrees": 125.2}
{"angle": "C7-C9-C12", "value_degrees": 108.8}
{"angle": "O10-C9-C12", "value_degrees": 126.0}

C#CN(N)c1cnnc2ccccc12

{"bond": "C1#C2", "length_angstrom": 1.206}
{"bond": "C2-N3", "length_angstrom": 1.350}
{"bond": "N3-N4", "length_angstrom": 1.419}
{"bond": "N3-C5", "length_angstrom": 1.407}
{"bond": "C5:C6", "length_angstrom": 1.378}
{"bond": "C6:N7", "length_angstrom": 1.354}
{"bond": "N7:N8", "length_angstrom": 1.299}
{"bond": "N8:C9", "length_angstrom": 1.364}
{"bond": "C9:C10", "length_angstrom": 1.417}
{"bond": "C10:C11", "length_angstrom": 1.367}
{"bond": "C11:C12", "length_angstrom": 1.415}
{"bond": "C12:C13", "length_angstrom": 1.370}
{"bond": "C13:C14", "length_angstrom": 1.419}
{"bond": "C14:C5", "length_angstrom": 1.415}
{"bond": "C14:C9", "length_angstrom": 1.415}
{"bond": "C1-H15", "length_angstrom": 1.061}
{"bond": "N4-H16", "length_angstrom": 1.015}
{"bond": "N4-H17", "length_angstrom": 1.011}
{"bond": "C6-H18", "length_angstrom": 1.077}
{"bond": "C10-H19", "length_angstrom": 1.080}
{"bond": "C11-H20", "length_angstrom": 1.081}
{"bond": "C12-H21", "length_angstrom": 1.081}
{"bond": "C13-H22", "length_angstrom": 1.078}

{"angle": "C1-C2-N3", "value_degrees": 175.9}
{"angle": "C2-N3-N4", "value_degrees": 115.6}
{"angle": "C2-N3-C5", "value_degrees": 120.6}
{"angle": "N4-N3-C5", "value_degrees": 115.8}
{"angle": "N3-C5-C6", "value_degrees": 121.1}
{"angle": "N3-C5-C14", "value_degrees": 121.5}
{"angle": "C6-C5-C14", "value_degrees": 117.4}
{"angle": "C5-C6-N7", "value_degrees": 123.8}
{"angle": "C6-N7-N8", "value_degrees": 120.5}
{"angle": "N7-N8-C9", "value_degrees": 119.2}
{"angle": "N8-C9-C10", "value_degrees": 116.3}
{"angle": "N8-C9-C14", "value_degrees": 123.8}
{"angle": "C10-C9-C14", "value_degrees": 119.9}
{"angle": "C9-C10-C11", "value_degrees": 120.1}